# Electron affinities of radicals, computed (gas phase, 298.15 K, from a machine-learned potential, ±2 kJ/mol)

radical	anion	electron affinity (kJ/mol)
CSCC([O])O	CSCC([O-])O	258.8
C[Si](C)(C)C([O])(O)CC1CO1	C[Si](C)(C)C([O-])(O)CC1CO1	210.9
C[Si](C)(C)CC([O])(O)CCl	C[Si](C)(C)CC([O-])(O)CCl	296.6
C[Si](C)(C)CC([O])(O)c1ccc(F)cc1	C[Si](C)(C)CC([O-])(O)c1ccc(F)cc1	286.4
Cc1ccc(C([O])(O)CF)cc1	Cc1ccc(C([O-])(O)CF)cc1	291.0
Cc1ccc(C([O])(O)Cc2ccc(N)cc2)cc1	Cc1ccc(C([O-])(O)Cc2ccc(N)cc2)cc1	272.0
Cc1ccc(C(O)(O)Cc2ccc([NH])cc2)cc1	Cc1ccc(C(O)(O)Cc2ccc([NH-])cc2)cc1	191.9
Cc1ccc(CC(C)([O])O)cc1	Cc1ccc(CC(C)([O-])O)cc1	255.1
Cc1ccc(CC([O])(O)C2CC2)cc1	Cc1ccc(CC([O-])(O)C2CC2)cc1	268.4
Cc1ccc(CC([O])(O)c2ccc(N)cc2)cc1	Cc1ccc(CC([O-])(O)c2ccc(N)cc2)cc1	271.2
Cc1ccc(CC(O)(O)c2ccc([NH])cc2)cc1	Cc1ccc(CC(O)(O)c2ccc([NH-])cc2)cc1	175.1
Cc1ccc(CC([O])O)cc1	Cc1ccc(CC([O-])O)cc1	253.5
N#CC([O])(O)Cc1ccc(N)cc1	N#CC([O-])(O)Cc1ccc(N)cc1	339.5
N#CC(O)(O)Cc1ccc([NH])cc1	N#CC(O)(O)Cc1ccc([NH-])cc1	211.7
N#C[CH]C(O)(O)CCO	N#C[CH-]C(O)(O)CCO	204.0
N#CCC([O])(O)CCO	N#CCC([O-])(O)CCO	329.0